Calculated heats of reaction (gas phase, 298.15 K, machine-learned potential, ±0.6 kcal/mol)

reaction: type; ΔH (kcal/mol); Gibbs energy of reaction (kcal/mol)
- C[Si](C)(C)C(O)CC=O + OO ⇌ C[Si](C)(C)C(O)CC(=O)O + O: oxidation of the C(=O)-H group with hydrogen peroxide; -89.0; -87.6
- C[Si](C)(C)C(O)CCC#N + O ⇌ C[Si](C)(C)C(O)CCC(N)=O: addition of water to the C≡N bond; -18.5; -6.6
- C[Si](C)(C)C(O)CCC(=O)O + ClCl ⇌ C[Si](C)(C)C(O)(Cl)CCC(=O)O + Cl: chlorination of a saturated carbon; -37.9; -36.7
- C[Si](C)(C)C(O)CCCl + ClCl ⇌ C[Si](C)(C)C(O)(Cl)CCCl + Cl: chlorination of a saturated carbon; -36.1; -34.6
- C[Si](C)(C)C(O)CF + C ⇌ CC(O)[Si](C)(C)C + CF: exchange of groups with methane; 7.4; 6.0
- C[Si](C)(C)C(O)COc1ccccc1 ⇌ C[Si](C)(C)C=COc1ccccc1 + O: loss of water; 3.4; -7.8